Conformers (computed, isolated molecules, atoms numbered as in the SMILES, hydrogens last, ±0.1 kcal/mol):

C[S@](=O)C[C@@H](Br)C(=O)O:

conformer,shape,relative energy (kcal/mol)
1,C1-S2-C4-C5 114°; S2-C4-C5-Br6 173°; C4-C5-C7-O8 -25°; C5-C7-O9-H16 179°,0.00
2,C1-S2-C4-C5 167°; S2-C4-C5-Br6 68°; C4-C5-C7-O8 -17°; C5-C7-O9-H16 179°,0.07
3,C1-S2-C4-C5 162°; S2-C4-C5-Br6 136°; C4-C5-C7-O8 -119°; C5-C7-O9-H16 1°; hydrogen bond O9-H···O3 1.68 Å,1.35

FC1CCN(C2CC2)CC1:

conformer,shape,relative energy (kcal/mol)
1,C4-N5-C6-C7 153°; F1 on C2 axial; C6 on N5 equatorial,0.00
2,C4-N5-C6-C7 83°; F1 on C2 axial; C6 on N5 axial,2.61
3,C4-N5-C6-C7 -74°; F1 on C2 axial; C6 on N5 equatorial,4.44
4,C4-N5-C6-C7 -82°,6.52
5,C4-N5-C6-C7 82°,7.69

CC(C)(C)[SiH2]OCC(=O)O:

conformer,shape,relative energy (kcal/mol)
1,C1-C2-Si5-O6 179°; C2-Si5-O6-C7 140°; Si5-O6-C7-C8 53°; O6-C7-C8-O9 -10°; C7-C8-O10-H24 178°,0.00
2,C1-C2-Si5-O6 177°; C2-Si5-O6-C7 143°; Si5-O6-C7-C8 -75°; O6-C7-C8-O9 5°; C7-C8-O10-H24 -179°,0.36
3,C1-C2-Si5-O6 -179°; C2-Si5-O6-C7 -179°; Si5-O6-C7-C8 -175°; O6-C7-C8-O9 -179°; C7-C8-O10-H24 -1°; hydrogen bond O10-H···O6 1.91 Å,0.39
4,C1-C2-Si5-O6 -174°; C2-Si5-O6-C7 -84°; Si5-O6-C7-C8 107°; O6-C7-C8-O9 -7°; C7-C8-O10-H24 179°,0.68
5,C1-C2-Si5-O6 177°; C2-Si5-O6-C7 84°; Si5-O6-C7-C8 161°; O6-C7-C8-O9 178°; C7-C8-O10-H24 0°; hydrogen bond O10-H···O6 1.92 Å,0.78